**Calculated geometry (gas phase, Å, at the energy minimum)**

**CC(=O)C/C=C/C=C\C#N, C8H9NO**

Rotational constants (GHz): 3.373, 0.467, 0.429

19
CC(=O)C/C=C/C=C\C#N C8H9NO
C 2.633 -1.150 -2.187
C 1.994 -1.032 -0.830
O 2.642 -0.995 0.191
C 0.474 -0.973 -0.815
C -0.083 -0.578 0.509
C -0.989 0.396 0.671
C -1.509 0.758 1.971
C -2.419 1.727 2.190
C -2.966 2.503 1.123
N -3.409 3.132 0.256
H 2.496 -0.213 -2.729
H 3.694 -1.355 -2.081
H 2.152 -1.934 -2.770
H 0.128 -0.308 -1.607
H 0.131 -1.977 -1.090
H 0.292 -1.111 1.374
H -1.358 0.947 -0.187
H -1.134 0.211 2.826
H -2.769 1.954 3.185

**CC(=O)C/C=C\C=C\C#N, C8H9NO**

Rotational constants (GHz): 3.573, 0.436, 0.394

19
CC(=O)C/C=C\C=C\C#N C8H9NO
C 1.328 1.786 2.637
C 0.977 1.933 1.181
O 0.896 3.012 0.642
C 0.745 0.634 0.423
C 0.160 0.844 -0.936
C -0.558 -0.053 -1.629
C -0.883 -1.388 -1.175
C -1.598 -2.254 -1.915
C -1.906 -3.567 -1.450
N -2.162 -4.635 -1.081
H 1.616 2.748 3.047
H 0.463 1.402 3.179
H 2.135 1.064 2.765
H 1.726 0.149 0.349
H 0.138 -0.026 1.045
H 0.347 1.816 -1.373
H -0.927 0.226 -2.609
H -0.532 -1.710 -0.203
H -1.967 -1.984 -2.896

**CC(=O)Oc1cc(C(C)=O)n[nH]1, C7H8N2O3**

Rotational constants (GHz): 3.304, 0.434, 0.385

20
CC(=O)Oc1cc(C(C)=O)n[nH]1 C7H8N2O3
C 3.169 2.782 0.565
C 2.293 1.809 -0.155
O 2.395 1.478 -1.306
O 1.337 1.333 0.687
C 0.407 0.426 0.266
C -0.586 -0.122 1.032
C -1.254 -0.977 0.132
C -2.426 -1.832 0.424
C -2.971 -2.663 -0.703
O -2.905 -1.840 1.540
N -0.711 -0.953 -1.085
N 0.306 -0.087 -0.984
H 2.565 3.601 0.949
H 3.922 3.156 -0.119
H 3.641 2.290 1.412
H -0.804 0.055 2.068
H -3.822 -3.233 -0.345
H -3.263 -2.019 -1.531
H -2.197 -3.329 -1.081
H 0.903 0.126 -1.763

**O=C(C[C@@]1(O)C[C@@H]2C[C@]2(O)N1)c1cn(C(=O)O)cn1, C11H13N3O5**

Rotational constants (GHz): 1.186, 0.140, 0.139

32
O=C(C[C@@]1(O)C[C@@H]2C[C@]2(O)N1)c1cn(C(=O)O)cn1 C11H13N3O5
O -1.609 -0.559 -0.497
C -0.940 0.279 0.088
C 0.409 0.738 -0.399
C 0.978 -0.140 -1.507
O 0.117 -0.099 -2.641
C 2.360 0.328 -1.991
C 3.110 -0.943 -2.304
C 2.426 -1.987 -3.187
C 2.331 -2.065 -1.704
O 2.891 -3.169 -1.083
N 1.209 -1.492 -1.010
C -1.456 0.898 1.320
C -2.661 0.642 1.907
N -2.694 1.452 3.022
C -3.702 1.581 3.982
O -3.630 2.320 4.919
O -4.726 0.773 3.695
C -1.504 2.155 3.049
N -0.743 1.845 2.045
H 1.089 0.772 0.452
H 0.299 1.766 -0.754
H -0.747 -0.393 -2.326
H 2.869 0.871 -1.194
H 2.228 0.997 -2.839
H 4.189 -0.955 -2.266
H 3.090 -2.699 -3.654
H 1.553 -1.692 -3.748
H 3.036 -2.920 -0.165
H 0.371 -2.056 -1.076
H -3.466 -0.016 1.642
H -5.383 0.908 4.387
H -1.295 2.858 3.836

**C#CCOC(=O)[C@@H]1CC[C@@]1([P@@](C)CBr)C(F)(F)F, C11H13BrF3O2P**

Rotational constants (GHz): 0.381, 0.254, 0.191

31
C#CCOC(=O)[C@@H]1CC[C@@]1([P@@](C)CBr)C(F)(F)F C11H13BrF3O2P
C -3.136 -2.815 -2.127
C -2.359 -2.824 -1.208
C -1.435 -2.824 -0.083
O -0.322 -1.984 -0.438
C 0.574 -1.809 0.552
O 0.543 -2.403 1.596
C 1.581 -0.767 0.149
C 2.590 -0.389 1.247
C 1.871 0.962 1.446
C 1.004 0.699 0.176
P -0.818 0.849 0.567
C -0.947 2.604 1.082
C -1.615 0.945 -1.090
Br -3.534 1.108 -0.803
C 1.526 1.454 -1.021
F 2.864 1.361 -1.126
F 1.242 2.762 -0.973
F 1.025 0.980 -2.170
H -3.824 -2.805 -2.936
H -1.077 -3.827 0.140
H -1.908 -2.418 0.811
H 1.992 -1.051 -0.818
H 2.583 -1.056 2.104
H 3.600 -0.284 0.863
H 2.481 1.861 1.410
H 1.261 0.981 2.348
H -0.686 3.308 0.297
H -1.978 2.772 1.389
H -0.309 2.773 1.948
H -1.464 0.027 -1.649
H -1.323 1.808 -1.680